**Calculated conformers (gas phase, atoms numbered as in the SMILES, hydrogens last, ±0.004 eV)**

C/C(=C\S(C)(=O)=O)B(O)O:

conformer: shape | energy above the lowest (eV)
- 1: C2-C3-S4-C5 -79°; C1-C2-B8-O9 -4°; C2-B8-O9-H18 -1°; C2-B8-O10-H19 179° | 0.000
- 2: C2-C3-S4-C5 -74°; C1-C2-B8-O9 177°; C2-B8-O9-H18 179°; C2-B8-O10-H19 -179° | 0.086
- 3: C2-C3-S4-C5 169°; C1-C2-B8-O9 0°; C2-B8-O9-H18 -180°; C2-B8-O10-H19 180° | 0.117
- 4: C2-C3-S4-C5 76°; C1-C2-B8-O9 154°; C2-B8-O9-H18 -6°; C2-B8-O10-H19 0° | 0.128
- 5: C2-C3-S4-C5 -79°; C1-C2-B8-O9 -24°; C2-B8-O9-H18 -2°; C2-B8-O10-H19 -4° | 0.140

C/C(=C\S(C)(=O)=O)CCl:

- 1: C2-C3-S4-C5 78°; C1-C2-C8-Cl9 -67° | 0.000
- 2: C2-C3-S4-C5 81°; C1-C2-C8-Cl9 -69° | 0.000
- 3: C2-C3-S4-C5 -83°; C1-C2-C8-Cl9 -63° | 0.028
- 4: C2-C3-S4-C5 -180°; C1-C2-C8-Cl9 180° | 0.048

C/C(=C/[S@](C)=O)C(F)(F)F:

- 1: C2-C3-S4-C5 -92°; C1-C2-C7-F8 -170° | 0.000
- 2: C2-C3-S4-C5 98°; C1-C2-C7-F8 -100° | 0.183

C/C(=C\[S@](C)=O)C(F)(F)F:

- 1: C2-C3-S4-C5 125°; C1-C2-C7-F8 -58° | 0.000
- 2: C2-C3-S4-C5 -113°; C1-C2-C7-F8 -61° | 0.008

C/C(=C/[S@](C)=O)C(N)=O:

- 1: C2-C3-S4-C5 -174°; C1-C2-C7-N8 138°; C2-C7-N8-H17 178°; hydrogen bond N8-H···O6 1.99 Å | 0.000
- 2: C2-C3-S4-C5 63°; C1-C2-C7-N8 -139°; C2-C7-N8-H17 -16°; hydrogen bond N8-H···O6 1.81 Å | 0.017
- 3: C2-C3-S4-C5 -91°; C1-C2-C7-N8 15°; C2-C7-N8-H17 175° | 0.042

C/C(=C\[S@](C)=O)C(N)=O:

- 1: C2-C3-S4-C5 125°; C1-C2-C7-N8 -1°; C2-C7-N8-H17 -2° | 0.000
- 2: C2-C3-S4-C5 -111°; C1-C2-C7-N8 -151°; C2-C7-N8-H17 19° | 0.011
- 3: C2-C3-S4-C5 -90°; C1-C2-C7-N8 156°; C2-C7-N8-H17 -176° | 0.049